Acidities, computed (isolated molecules, 298.15 K, machine-learned potential, ±0.02 eV):

**CC=CC(=O)Cc1ccc(OC)cc1**

ion formed,atom,deprotonation enthalpy (eV)
CC=CC(=O)[CH-]c1ccc(OC)cc1,C,15.189

**Cc1ccoc1C(S)=NO**

ion formed,atom,deprotonation enthalpy (eV)
Cc1ccoc1C([S-])=NO,S,14.149
Cc1ccoc1C(S)=N[O-],O,15.111

**CC(=O)Oc1cccc(S(=O)(=O)NCCN)c1**

ion formed,atom,deprotonation enthalpy (eV)
CC(=O)Oc1cccc(S(=O)(=O)[N-]CCN)c1,N,14.830
[CH2-]C(=O)Oc1cccc(S(=O)(=O)NCCN)c1,C,15.105

**CC#CCC(N)N**

ion formed,atom,deprotonation enthalpy (eV)
CC#CCC([NH-])N,N,16.848

**NC(=O)CC(N)CC1CC1**

ion formed,atom,deprotonation enthalpy (eV)
[NH-]C(=O)CC(N)CC1CC1,N,15.595
NC(=O)[CH-]C(N)CC1CC1,C,16.140

**C=CN1CCC(S(C)(=O)=O)CC1=O**

ion formed,atom,deprotonation enthalpy (eV)
C=CN1CCC(S(C)(=O)=O)[CH-]C1=O,C,15.200
C=CN1CCC(S([CH2-])(=O)=O)CC1=O,C,15.445
C=CN1CC[C-](S(C)(=O)=O)CC1=O,C,15.527

**C#Cc1cc(F)cc(SC)c1**

ion formed,atom,deprotonation enthalpy (eV)
[C-]#Cc1cc(F)cc(SC)c1,C,15.844

**O=C(Nc1cnno1)C12CCSCC1CCN2**

ion formed,atom,deprotonation enthalpy (eV)
O=C([N-]c1cnno1)C12CCSCC1CCN2,N,14.056